Conformers (computed, gas phase, atoms numbered as in the SMILES, hydrogens last, ±0.1 kcal/mol)

O=C(c1ccccc1)[C@@H]1CCC[C@H]2CNCCC[C@H]21:

conformer: shape, relative energy (kcal/mol)
1: O1-C2-C3-C4 -174°; O1-C2-C9-C10 89°; C2 on C9 equatorial; C14 on C13 axial; C18 on C19 equatorial, 0.00
2: O1-C2-C3-C4 -1°; O1-C2-C9-C10 93°; C2 on C9 equatorial; C14 on C13 axial; C18 on C19 equatorial, 0.02
3: O1-C2-C3-C4 161°; O1-C2-C9-C10 117°; C2 on C9 axial; C14 on C13 equatorial; C18 on C19 axial, 0.51
4: O1-C2-C3-C4 164°; O1-C2-C9-C10 59°; C2 on C9 equatorial; C14 on C13 axial; C18 on C19 equatorial, 1.20
5: O1-C2-C3-C4 -172°; O1-C2-C9-C10 80°; C2 on C9 equatorial; C14 on C13 axial; C18 on C19 equatorial, 2.16

O=C(c1ccccc1)[C@@H]1CCCS1:

1: O1-C2-C3-C4 -179°; O1-C2-C9-C10 8°, 0.00
2: O1-C2-C3-C4 178°; O1-C2-C9-C10 9°, 0.77
3: O1-C2-C3-C4 -171°; O1-C2-C9-C10 87°, 3.27
4: O1-C2-C3-C4 22°; O1-C2-C9-C10 -126°, 3.56

O=C(c1ccccc1)[C@@H]1CCCSC1:

1: O1-C2-C3-C4 4°; O1-C2-C9-C10 20°; C2 on C9 equatorial, 0.00
2: O1-C2-C3-C4 176°; O1-C2-C9-C10 99°; C2 on C9 equatorial, 0.05
3: O1-C2-C3-C4 27°; O1-C2-C9-C10 1°; C2 on C9 axial, 1.49
4: O1-C2-C3-C4 151°; O1-C2-C9-C10 129°; C2 on C9 axial, 3.44
5: O1-C2-C3-C4 -1°; O1-C2-C9-C10 22°, 4.53

O=C(c1ccccc1)[C@@H]1CCNC[C@H]1C(=O)n1ccnc1:

1: O1-C2-C3-C4 -11°; O1-C2-C9-C10 107°; C13-C14-C15-O16 93°; C14-C15-N17-C18 176°; C2 on C9 equatorial; C15 on C14 equatorial, 0.00
2: O1-C2-C3-C4 169°; O1-C2-C9-C10 105°; C13-C14-C15-O16 93°; C14-C15-N17-C18 174°; C2 on C9 equatorial; C15 on C14 equatorial, 0.54
3: O1-C2-C3-C4 -9°; O1-C2-C9-C10 105°; C13-C14-C15-O16 93°; C14-C15-N17-C18 -4°; C2 on C9 equatorial; C15 on C14 equatorial, 0.92

O=C(c1ccccc1)[C@@H]1CCNc2ccccc2S1:

1: O1-C2-C3-C4 175°; O1-C2-C9-C10 23°, 0.00
2: O1-C2-C3-C4 -2°; O1-C2-C9-C10 21°, 1.07
3: O1-C2-C3-C4 2°; O1-C2-C9-C10 94°, 1.53

O=C(c1ccccc1)[C@@H]1CCc2nonc2C1:

1: O1-C2-C3-C4 -1°; O1-C2-C9-C10 99°, 0.00
2: O1-C2-C3-C4 -179°; O1-C2-C9-C10 23°, 0.33
3: O1-C2-C3-C4 -11°; O1-C2-C9-C10 109°, 0.45
4: O1-C2-C3-C4 -164°; O1-C2-C9-C10 9°, 1.45